Conformers, computed (gas phase, atoms numbered as in the SMILES, hydrogens last, ±0.1 kcal/mol):

C[S@](=O)C(=O)/C=C\[C@@H](O)c1cccs1:

conformer	shape	energy above the lowest (kcal/mol)
1	C1-S2-C4-O5 -43°; S2-C4-C6-C7 -82°; C6-C7-C8-O9 6°; C7-C8-O9-H21 76°; C7-C8-C10-C11 -56°; hydrogen bond O9-H···O3 1.79 Å	0.00
2	C1-S2-C4-O5 -56°; S2-C4-C6-C7 49°; C6-C7-C8-O9 -101°; C7-C8-O9-H21 64°; C7-C8-C10-C11 -137°; hydrogen bond O9-H···O3 1.81 Å	1.79
3	C1-S2-C4-O5 -65°; S2-C4-C6-C7 -177°; C6-C7-C8-O9 151°; C7-C8-O9-H21 171°; C7-C8-C10-C11 105°	1.85
4	C1-S2-C4-O5 -57°; S2-C4-C6-C7 -63°; C6-C7-C8-O9 116°; C7-C8-O9-H21 -72°; C7-C8-C10-C11 -122°; hydrogen bond O9-H···O3 1.90 Å	2.05
5	C1-S2-C4-O5 -65°; S2-C4-C6-C7 -174°; C6-C7-C8-O9 149°; C7-C8-O9-H21 173°; C7-C8-C10-C11 -86°	2.35

C[S@](=O)C(=O)/C=C/CO:

conformer	shape	energy above the lowest (kcal/mol)
1	C1-S2-C4-O5 -65°; S2-C4-C6-C7 174°; C6-C7-C8-O9 0°; C7-C8-O9-H17 66°	0.00
2	C1-S2-C4-O5 -61°; S2-C4-C6-C7 -2°; C6-C7-C8-O9 1°; C7-C8-O9-H17 179°	0.33
3	C1-S2-C4-O5 -61°; S2-C4-C6-C7 -1°; C6-C7-C8-O9 -2°; C7-C8-O9-H17 -72°	0.38
4	C1-S2-C4-O5 -62°; S2-C4-C6-C7 177°; C6-C7-C8-O9 0°; C7-C8-O9-H17 -180°	0.41
5	C1-S2-C4-O5 -63°; S2-C4-C6-C7 176°; C6-C7-C8-O9 128°; C7-C8-O9-H17 -64°	0.76

C[S@](=O)[C@H](O)/C=C/C(=O)Br:

conformer	shape	energy above the lowest (kcal/mol)
1	C1-S2-C4-O5 72°; S2-C4-O5-H15 35°; S2-C4-C6-C7 118°; C6-C7-C8-O9 -180°; hydrogen bond O5-H···O3 1.98 Å	0.00
2	C1-S2-C4-O5 71°; S2-C4-O5-H15 36°; S2-C4-C6-C7 118°; C6-C7-C8-O9 3°; hydrogen bond O5-H···O3 2.01 Å	0.45
3	C1-S2-C4-O5 72°; S2-C4-O5-H15 35°; S2-C4-C6-C7 -91°; C6-C7-C8-O9 175°; hydrogen bond O5-H···O3 1.98 Å	0.96
4	C1-S2-C4-O5 71°; S2-C4-O5-H15 36°; S2-C4-C6-C7 -88°; C6-C7-C8-O9 -3°; hydrogen bond O5-H···O3 2.01 Å	1.46

C[S@](=O)[C@H](O)/C=C\C(=O)Br:

conformer	shape	energy above the lowest (kcal/mol)
1	C1-S2-C4-O5 71°; S2-C4-O5-H15 37°; S2-C4-C6-C7 -82°; C6-C7-C8-O9 12°; hydrogen bond O5-H···O3 1.99 Å	0.00
2	C1-S2-C4-O5 164°; S2-C4-O5-H15 -44°; S2-C4-C6-C7 -105°; C6-C7-C8-O9 17°; hydrogen bond O5-H···O3 2.17 Å	2.33
3	C1-S2-C4-O5 72°; S2-C4-O5-H15 36°; S2-C4-C6-C7 -92°; C6-C7-C8-O9 -157°; hydrogen bond O5-H···O3 1.95 Å	3.48
4	C1-S2-C4-O5 -64°; S2-C4-O5-H15 -81°; S2-C4-C6-C7 102°; C6-C7-C8-O9 -9°; hydrogen bond O5-H···O9 1.77 Å	3.75
5	C1-S2-C4-O5 -69°; S2-C4-O5-H15 169°; S2-C4-C6-C7 178°; C6-C7-C8-O9 -8°; hydrogen bond O5-H···O9 1.93 Å	4.71

C[S@](=O)[C@@H](O)/C=C/C(=O)Br:

conformer	shape	energy above the lowest (kcal/mol)
1	C1-S2-C4-O5 77°; S2-C4-O5-H15 29°; S2-C4-C6-C7 -114°; C6-C7-C8-O9 179°; hydrogen bond O5-H···O3 1.91 Å	0.00
2	C1-S2-C4-O5 76°; S2-C4-O5-H15 31°; S2-C4-C6-C7 -114°; C6-C7-C8-O9 -4°; hydrogen bond O5-H···O3 1.92 Å	0.40
3	C1-S2-C4-O5 157°; S2-C4-O5-H15 -44°; S2-C4-C6-C7 -110°; C6-C7-C8-O9 178°; hydrogen bond O5-H···O3 2.14 Å	1.16
4	C1-S2-C4-O5 75°; S2-C4-O5-H15 31°; S2-C4-C6-C7 115°; C6-C7-C8-O9 -179°; hydrogen bond O5-H···O3 1.94 Å	1.45
5	C1-S2-C4-O5 157°; S2-C4-O5-H15 -43°; S2-C4-C6-C7 -110°; C6-C7-C8-O9 -3°; hydrogen bond O5-H···O3 2.13 Å	1.61

C[S@](=O)[C@@H](O)/C=C\C(=O)Br:

conformer	shape	energy above the lowest (kcal/mol)
1	C1-S2-C4-O5 86°; S2-C4-O5-H15 21°; S2-C4-C6-C7 76°; C6-C7-C8-O9 -9°; hydrogen bond O5-H···O3 1.83 Å	0.00
2	C1-S2-C4-O5 147°; S2-C4-O5-H15 -37°; S2-C4-C6-C7 103°; C6-C7-C8-O9 -15°; hydrogen bond O5-H···O3 1.97 Å	2.38
3	C1-S2-C4-O5 79°; S2-C4-O5-H15 27°; S2-C4-C6-C7 95°; C6-C7-C8-O9 152°; hydrogen bond O5-H···O3 1.87 Å	4.20
4	C1-S2-C4-O5 -58°; S2-C4-O5-H15 -168°; S2-C4-C6-C7 -163°; C6-C7-C8-O9 -6°; hydrogen bond O5-H···O9 1.88 Å	5.51